# Tautomers, computed (isolated molecules, 298.15 K, ±0.02 eV)

tautomer A              tautomer B              ΔH (A to B) (eV)  ΔG (A to B) (eV)  B at equilibrium (%)
C=C(C)C1CCC(=C(N)O)CC1  C=C(C)C1CCC(C(N)=O)CC1  -1.056            -1.071            >99
C=C(C)C1CCC(C(=N)O)CC1  C=C(C)C1CCC(C(N)=O)CC1  -0.540            -0.603            >99
C=CC1CCC(=C(O)O)CC1     C=CC1CCC(C(=O)O)CC1     -1.120            -1.094            >99